## Acidities of CSc1ccc(N)nc1 (calculated, isolated molecules, 298.15 K, from a machine-learned potential, ±0.02 eV)

ion formed,atom,deprotonation enthalpy (eV)
CSc1ccc([NH-])nc1,N,15.406